Vibrations (computed, isolated molecules, harmonic)

COC(=O)N(C(=O)CO)c1cnnc(C(C)(C)C)c1, C12H17N3O4

Frequencies (harmonic, cm-1): 15, 30, 47, 56, 76, 83, 124, 133, 148, 167, 169, 220, 234, 246, 260, 280, 304, 313, 329, 332, 342, 354, 379, 382, 411, 423, 451, 489, 500, 549, 580, 634, 682, 753, 760, 778, 785, 832, 870, 912, 937, 951, 958, 964, 968, 1014, 1029, 1037, 1051, 1056, 1107, 1123, 1148, 1157, 1189, 1194, 1222, 1242, 1248, 1270, 1271, 1290, 1312, 1337, 1353, 1396, 1396, 1412, 1427, 1452, 1474, 1478, 1484, 1484, 1498, 1498, 1498, 1508, 1509, 1514, 1532, 1594, 1634, 1756, 1809, 3027, 3031, 3034, 3058, 3073, 3095, 3102, 3105, 3106, 3114, 3133, 3137, 3160, 3191, 3195, 3223, 3741
Zero-point energy: 764.0 kJ/mol
Entropy at 298.15 K (vibrations below 60 cm^-1 counted as 60): 598.2 J/(mol K)
Rotational constants (GHz): 0.554, 0.238, 0.197

COC(=O)N(C(=O)c1cccc2ncsc12)[C@@H]1CCCCCS1, C16H18N2O3S2

Frequencies (harmonic, cm-1): 21, 25, 28, 59, 63, 85, 100, 113, 127, 144, 155, 170, 188, 202, 220, 243, 248, 258, 284, 321, 346, 364, 403, 429, 434, 454, 484, 485, 505, 524, 543, 581, 612, 641, 654, 685, 694, 737, 750, 768, 782, 790, 810, 822, 834, 850, 860, 868, 894, 906, 936, 978, 990, 993, 1000, 1019, 1044, 1071, 1087, 1094, 1123, 1135, 1157, 1168, 1186, 1186, 1215, 1224, 1225, 1233, 1259, 1270, 1285, 1303, 1322, 1329, 1339, 1352, 1367, 1371, 1389, 1396, 1406, 1417, 1428, 1470, 1482, 1483, 1490, 1496, 1497, 1503, 1507, 1511, 1513, 1608, 1634, 1723, 1788, 3017, 3024, 3030, 3038, 3058, 3066, 3067, 3076, 3079, 3104, 3120, 3124, 3152, 3181, 3184, 3199, 3215, 3215
Zero-point energy: 852.4 kJ/mol
Entropy at 298.15 K (vibrations below 60 cm^-1 counted as 60): 635.1 J/(mol K)
Rotational constants (GHz): 0.509, 0.126, 0.119